**Bond lengths and angles (computed, isolated molecules, atoms numbered as in the SMILES, hydrogens last)**

**CP(C)c1ccnc2c(NN)cccc12**

| bond | length (Å) |
| --- | --- |
| C1-P2 | 1.842 |
| P2-C3 | 1.832 |
| P2-C4 | 1.832 |
| C4:C5 | 1.377 |
| C5:C6 | 1.409 |
| C6:N7 | 1.313 |
| N7:C8 | 1.359 |
| C8:C9 | 1.435 |
| C9-N10 | 1.376 |
| N10-N11 | 1.403 |
| C9:C12 | 1.380 |
| C12:C13 | 1.409 |
| C13:C14 | 1.370 |
| C14:C15 | 1.419 |
| C15:C4 | 1.429 |
| C15:C8 | 1.416 |
| C1-H16 | 1.090 |
| C1-H17 | 1.090 |
| C1-H18 | 1.088 |
| C3-H19 | 1.089 |
| C3-H20 | 1.090 |
| C3-H21 | 1.090 |
| C5-H22 | 1.080 |
| C6-H23 | 1.084 |
| N10-H24 | 1.006 |
| N11-H25 | 1.016 |
| N11-H26 | 1.011 |
| C12-H27 | 1.080 |
| C13-H28 | 1.081 |
| C14-H29 | 1.081 |

| angle | value (degrees) |
| --- | --- |
| C1-P2-C3 | 98.9 |
| C1-P2-C4 | 98.8 |
| C3-P2-C4 | 101.7 |
| P2-C4-C5 | 123.3 |
| P2-C4-C15 | 119.2 |
| C5-C4-C15 | 117.5 |
| C4-C5-C6 | 120.1 |
| C5-C6-N7 | 123.8 |
| C6-N7-C8 | 117.4 |
| N7-C8-C9 | 116.5 |
| N7-C8-C15 | 123.5 |
| C9-C8-C15 | 120.0 |
| C8-C9-N10 | 117.2 |
| C8-C9-C12 | 119.1 |

**CC(C)CC(=O)O[C@H](C)C[Si](C)(C)C**

| bond | length (Å) |
| --- | --- |
| C1-C2 | 1.523 |
| C2-C3 | 1.524 |
| C2-C4 | 1.526 |
| C4-C5 | 1.507 |
| C5=O6 | 1.206 |
| C5-O7 | 1.344 |
| O7-C8 | 1.452 |
| C8-C9 | 1.514 |
| C8-C10 | 1.517 |
| C10-Si11 | 1.887 |
| Si11-C12 | 1.870 |
| Si11-C13 | 1.868 |
| Si11-C14 | 1.869 |
| C1-H15 | 1.090 |
| C1-H16 | 1.092 |
| C1-H17 | 1.090 |
| C2-H18 | 1.091 |
| C3-H19 | 1.092 |
| C3-H20 | 1.090 |
| C3-H21 | 1.090 |
| C4-H22 | 1.091 |
| C4-H23 | 1.093 |
| C8-H24 | 1.090 |
| C9-H25 | 1.090 |
| C9-H26 | 1.089 |
| C9-H27 | 1.088 |
| C10-H28 | 1.094 |
| C10-H29 | 1.095 |
| C12-H30 | 1.091 |
| C12-H31 | 1.091 |
| C12-H32 | 1.091 |
| C13-H33 | 1.092 |
| C13-H34 | 1.091 |
| C13-H35 | 1.089 |
| C14-H36 | 1.091 |
| C14-H37 | 1.091 |
| C14-H38 | 1.091 |

| angle | value (degrees) |
| --- | --- |
| C1-C2-C3 | 110.8 |
| C1-C2-C4 | 109.9 |
| C3-C2-C4 | 110.7 |
| C2-C4-C5 | 112.7 |
| C4-C5-O6 | 124.6 |
| C4-C5-O7 | 111.5 |
| O6-C5-O7 | 123.9 |
| C5-O7-C8 | 116.6 |
| O7-C8-C9 | 108.9 |
| O7-C8-C10 | 106.2 |
| C9-C8-C10 | 113.9 |
| C8-C10-Si11 | 115.3 |
| C10-Si11-C12 | 107.7 |
| C10-Si11-C13 | 111.5 |

**C1C[C@H]2CCOC[C@@]23CNC[C@H]3C1**

| bond | length (Å) |
| --- | --- |
| C1-C2 | 1.524 |
| C2-C3 | 1.521 |
| C3-C4 | 1.524 |
| C4-C5 | 1.520 |
| C5-O6 | 1.418 |
| O6-C7 | 1.416 |
| C7-C8 | 1.529 |
| C8-C9 | 1.535 |
| C9-N10 | 1.474 |
| N10-C11 | 1.475 |
| C11-C12 | 1.528 |
| C12-C13 | 1.532 |
| C13-C1 | 1.523 |
| C8-C3 | 1.533 |
| C12-C8 | 1.536 |
| C1-H14 | 1.095 |
| C1-H15 | 1.091 |
| C2-H16 | 1.093 |
| C2-H17 | 1.092 |
| C3-H18 | 1.100 |
| C4-H19 | 1.093 |
| C4-H20 | 1.093 |
| C5-H21 | 1.088 |
| C5-H22 | 1.099 |
| C7-H23 | 1.099 |
| C7-H24 | 1.089 |
| C9-H25 | 1.089 |
| C9-H26 | 1.092 |
| N10-H27 | 1.007 |
| C11-H28 | 1.093 |
| C11-H29 | 1.091 |
| C12-H30 | 1.094 |
| C13-H31 | 1.094 |
| C13-H32 | 1.092 |

| angle | value (degrees) |
| --- | --- |
| C2-C1-C13 | 110.7 |
| C1-C2-C3 | 109.9 |
| C2-C3-C4 | 114.6 |
| C2-C3-C8 | 113.2 |
| C4-C3-C8 | 109.5 |
| C3-C4-C5 | 109.4 |
| C4-C5-O6 | 111.9 |
| C5-O6-C7 | 111.8 |
| O6-C7-C8 | 111.7 |
| C7-C8-C9 | 108.5 |
| C7-C8-C3 | 106.9 |
| C7-C8-C12 | 111.3 |
| C9-C8-C3 | 116.1 |
| C9-C8-C12 | 101.1 |

**C1C[C@H]2CCOC[C@@]23CNC[C@@H]3C1**

| bond | length (Å) |
| --- | --- |
| C1-C2 | 1.551 |
| C2-C3 | 1.520 |
| C3-C4 | 1.518 |
| C4-C5 | 1.528 |
| C5-O6 | 1.420 |
| O6-C7 | 1.425 |
| C7-C8 | 1.531 |
| C8-C9 | 1.532 |
| C9-N10 | 1.491 |
| N10-C11 | 1.486 |
| C11-C12 | 1.515 |
| C12-C13 | 1.512 |
| C13-C1 | 1.556 |
| C8-C3 | 1.533 |
| C12-C8 | 1.532 |
| C1-H14 | 1.091 |
| C1-H15 | 1.091 |
| C2-H16 | 1.092 |
| C2-H17 | 1.091 |
| C3-H18 | 1.101 |
| C4-H19 | 1.092 |
| C4-H20 | 1.093 |
| C5-H21 | 1.098 |
| C5-H22 | 1.088 |
| C7-H23 | 1.088 |
| C7-H24 | 1.097 |
| C9-H25 | 1.093 |
| C9-H26 | 1.088 |
| N10-H27 | 1.008 |
| C11-H28 | 1.090 |
| C11-H29 | 1.094 |
| C12-H30 | 1.097 |
| C13-H31 | 1.090 |
| C13-H32 | 1.092 |

| angle | value (degrees) |
| --- | --- |
| C2-C1-C13 | 113.6 |
| C1-C2-C3 | 108.1 |
| C2-C3-C4 | 122.0 |
| C2-C3-C8 | 111.4 |
| C4-C3-C8 | 109.0 |
| C3-C4-C5 | 106.0 |
| C4-C5-O6 | 113.4 |
| C5-O6-C7 | 114.5 |
| O6-C7-C8 | 108.8 |
| C7-C8-C9 | 106.2 |
| C7-C8-C3 | 104.4 |
| C7-C8-C12 | 118.2 |
| C9-C8-C3 | 122.5 |
| C9-C8-C12 | 97.2 |